Reaction energies (calculated, gas phase, 298.15 K, machine-learned potential, ±0.7 kcal/mol):

| reaction | type | heat of reaction (kcal/mol) |
| --- | --- | --- |
| SC1CCCC1S + chlorine, ClCl -> SC1CC(Cl)CC1S + hydrogen chloride, Cl | chlorination of a saturated carbon | -30.2 |
| SC1CCCC1S + chlorine, ClCl -> SC1CCC(Cl)C1S + hydrogen chloride, Cl | chlorination of a saturated carbon | -30.1 |
| [N-]=[N+]=NC(=O)C1CCCC1 -> O=C=NC1CCCC1 + nitrogen, N#N | rearrangement of the acyl azide to the isocyanate | -55.8 |
| [N-]=[N+]=NC(=O)C1CCCC1 + acetylene, C#C -> O=C(C1CCCC1)n1ccnn1 | addition of acetylene to the azide | -60.7 |
| [N-]=[N+]=NC(=O)C1CCCC1 + hydrogen, [H][H] -> carbamoylcyclopentane, NC(=O)C1CCCC1 + nitrogen, N#N | reduction of the azide with hydrogen | -82.4 |
| [N-]=[N+]=NC(=O)C1CCCC1 + methane, C -> methylcyclopentane, CC1CCCC1 + [N-]=[N+]=NC=O | exchange of groups with methane | 10.7 |
| [N-]=[N+]=NC(=O)C1CCCC1 + chlorine, ClCl -> [N-]=[N+]=NC(=O)C1(Cl)CCCC1 + hydrogen chloride, Cl | chlorination of a saturated carbon | -28.6 |
| [N-]=[N+]=NC(=O)C1CCCC1 + chlorine, ClCl -> [N-]=[N+]=NC(=O)C1CCC(Cl)C1 + hydrogen chloride, Cl | chlorination of a saturated carbon | -31.7 |
| [N-]=[N+]=NC(=O)C1CCCC1C(=O)O + methanol, CO -> COC(=O)C1CCCC1C(=O)N=[N+]=[N-] + water, O | esterification with methanol | -4.9 |
| [N-]=[N+]=NC(=O)C1CCCC1C(=O)O + methane, C -> CC1CCCC1C(=O)N=[N+]=[N-] + formic acid, O=CO | exchange of groups with methane | 9.1 |
| [N-]=[N+]=NC(=O)C1CCCC1C(=O)O + chlorine, ClCl -> [N-]=[N+]=NC(=O)C1CC(Cl)CC1C(=O)O + hydrogen chloride, Cl | chlorination of a saturated carbon | -30.6 |
| [N-]=[N+]=NC(=O)C1CCCC1C(=O)O + methane, C -> CC1CCCC1C(=O)O + [N-]=[N+]=NC=O | exchange of groups with methane | 10.1 |
| [N-]=[N+]=NC(=O)C1CCCC1C(=O)O + methylamine, CN -> CNC(=O)C1CCCC1C(=O)N=[N+]=[N-] + water, O | condensation of the acid with methylamine | -8.3 |
| [N-]=[N+]=NC(=O)C1CCCC1C(=O)O + acetylene, C#C -> O=C(O)C1CCCC1C(=O)n1ccnn1 | addition of acetylene to the azide | -60.3 |
| [N-]=[N+]=NC(=O)C1CCCC1C(=O)O -> [N-]=[N+]=NC(=O)C1CCCC1 + carbon dioxide, O=C=O | loss of carbon dioxide | -5.1 |
| [N-]=[N+]=NC(=O)C1CCCC1C(=O)O + hydrogen, [H][H] -> NC(=O)C1CCCC1C(=O)O + nitrogen, N#N | reduction of the azide with hydrogen | -85.1 |
| [N-]=[N+]=NC(=O)C1CCCC1S + hydrogen, [H][H] -> NC(=O)C1CCCC1S + nitrogen, N#N | reduction of the azide with hydrogen | -84.3 |
| [N-]=[N+]=NC(=O)C1CCCC1S + acetylene, C#C -> O=C(C1CCCC1S)n1ccnn1 | addition of acetylene to the azide | -60.9 |
| [N-]=[N+]=NC(=O)C1CCCC1S + methane, C -> CC1CCCC1S + [N-]=[N+]=NC=O | exchange of groups with methane | 9.6 |
| [N-]=[N+]=NC(=O)C1CCCC1S + chlorine, ClCl -> [N-]=[N+]=NC(=O)C1CC(Cl)CC1S + hydrogen chloride, Cl | chlorination of a saturated carbon | -30.9 |
| [N-]=[N+]=NC(=O)C1CCCC1S -> O=C=NC1CCCC1S + nitrogen, N#N | rearrangement of the acyl azide to the isocyanate | -55.8 |
| [N-]=[N+]=NC(=O)C1CCCC1S + chlorine, ClCl -> [N-]=[N+]=NC(=O)C1(Cl)CCCC1S + hydrogen chloride, Cl | chlorination of a saturated carbon | -28.4 |
| [N-]=[N+]=NC1CCCC1 + chlorine, ClCl -> [N-]=[N+]=NC1(Cl)CCCC1 + hydrogen chloride, Cl | chlorination of a saturated carbon | -32.5 |
| [N-]=[N+]=NC1CCCC1 + acetylene, C#C -> c1cn(C2CCCC2)nn1 | addition of acetylene to the azide | -65.4 |
| [N-]=[N+]=NC1CCCC1 + chlorine, ClCl -> [N-]=[N+]=NC1CCCC1Cl + hydrogen chloride, Cl | chlorination of a saturated carbon | -30.8 |
| [N-]=[N+]=NC1CCCC1 + hydrogen, [H][H] -> aminocyclopentane, NC1CCCC1 + nitrogen, N#N | reduction of the azide with hydrogen | -75.3 |
| [N-]=[N+]=NC1CCCC1CN + hydrogen, [H][H] -> NCC1CCCC1N + nitrogen, N#N | reduction of the azide with hydrogen | -75.5 |
| [N-]=[N+]=NC1CCCC1CN + chlorine, ClCl -> [N-]=[N+]=NC1CCC(Cl)C1CN + hydrogen chloride, Cl | chlorination of a saturated carbon | -30.9 |
| [N-]=[N+]=NC1CCCC1CN + chlorine, ClCl -> [N-]=[N+]=NC1(Cl)CCCC1CN + hydrogen chloride, Cl | chlorination of a saturated carbon | -31.5 |
| [N-]=[N+]=NC1CCCC1CN + acetylene, C#C -> NCC1CCCC1n1ccnn1 | addition of acetylene to the azide | -66.6 |
| [N-]=[N+]=NC1CCCC1CN + methane, C -> CC1CCCC1N=[N+]=[N-] + methylamine, CN | exchange of groups with methane | 5.5 |
| [N-]=[N+]=NC1CCCC1Cc1ccccc1 + methane, C -> CC1CCCC1N=[N+]=[N-] + toluene, Cc1ccccc1 | exchange of groups with methane | 4.1 |
| [N-]=[N+]=NC1CCCC1Cc1ccccc1 + chlorine, ClCl -> [N-]=[N+]=NC1CCC(Cl)C1Cc1ccccc1 + hydrogen chloride, Cl | chlorination of a saturated carbon | -31.2 |
| [N-]=[N+]=NC1CCCC1Cc1ccccc1 + hydrogen, [H][H] -> NC1CCCC1Cc1ccccc1 + nitrogen, N#N | reduction of the azide with hydrogen | -75.1 |
| [N-]=[N+]=NC1CCCC1Cc1ccccc1 + acetylene, C#C -> c1ccc(CC2CCCC2n2ccnn2)cc1 | addition of acetylene to the azide | -66.8 |
| [N-]=[N+]=NC1CCCC1Cc1ccccc1 + chlorine, ClCl -> [N-]=[N+]=NC1CCCC1Cc1ccc(Cl)cc1 + hydrogen chloride, Cl | chlorination of the aromatic ring | -29.5 |
| [N-]=[N+]=NC1CCCC1Cc1ccccc1 + chlorine, ClCl -> [N-]=[N+]=NC1CCCC1Cc1ccccc1Cl + hydrogen chloride, Cl | chlorination of the aromatic ring | -30.4 |
| [N-]=[N+]=NC1CCCC1Cc1ccccc1 + nitric acid, O[N+](=O)[O-] -> [N-]=[N+]=NC1CCCC1Cc1ccc([N+](=O)[O-])cc1 + water, O | nitration of the aromatic ring with nitric acid | -31.0 |
| [N-]=[N+]=NC1CCCC1Cc1ccccc1 + chlorine, ClCl -> [N-]=[N+]=NC1CCCC1C(Cl)c1ccccc1 + hydrogen chloride, Cl | chlorination of a saturated carbon | -29.9 |
| [N-]=[N+]=NC1CCCC1[N+](=O)[O-] + chlorine, ClCl -> [N-]=[N+]=NC1CC(Cl)CC1[N+](=O)[O-] + hydrogen chloride, Cl | chlorination of a saturated carbon | -29.8 |
| [N-]=[N+]=NC1CCCC1[N+](=O)[O-] + hydrogen, [H][H] -> NC1CCCC1[N+](=O)[O-] + nitrogen, N#N | reduction of the azide with hydrogen | -78.1 |
| [N-]=[N+]=NC1CCCC1[N+](=O)[O-] + 3 hydrogen, [H][H] -> [N-]=[N+]=NC1CCCC1N + 2 water, O | reduction of the nitro group with hydrogen | -104.4 |
| [N-]=[N+]=NC1CCCC1[N+](=O)[O-] + chlorine, ClCl -> [N-]=[N+]=NC1C(Cl)CCC1[N+](=O)[O-] + hydrogen chloride, Cl | chlorination of a saturated carbon | -29.2 |
| [N-]=[N+]=NC1CCCC1[N+](=O)[O-] + acetylene, C#C -> O=[N+]([O-])C1CCCC1n1ccnn1 | addition of acetylene to the azide | -66.0 |